**Calculated enthalpies of isomers (isolated molecules, 298.15 K)**

**C9H8N2OS (±0.01 eV)**

isomer: enthalpy above the lowest of these (eV)
- N#CC[C@@H]1NC(=O)[C@@H]1c1cccs1: 0.000
- N#CC[C@@H]1NC(=O)[C@H]1c1cccs1: 0.036

**C9H13NO5S2 (±0.03 eV)**

- CS(=O)(=O)c1cccc(S(=O)(=O)NCCO)c1: 0.000
- COCNS(=O)(=O)c1cccc(S(C)(=O)=O)c1: 0.326